Bond dissociation enthalpy by substituent (calculated, isolated molecules, 298.15 K, from a machine-learned potential, ±0.5 kcal/mol)

| substituent | molecule | product | bond dissociation enthalpy (kcal/mol) |
| --- | --- | --- | --- |
| silyl | [SiH3]CO[SiH2]Oc1ccccc1 | [O]C[SiH3] + [SiH2]Oc1ccccc1 | 113.4 |
| trimethylsilyl | C[Si](C)(C)CO[SiH2]Oc1ccccc1 | C[Si](C)(C)C[O] + [SiH2]Oc1ccccc1 | 111.9 |
| H | CO[SiH2]Oc1ccccc1 | C[O] + [SiH2]Oc1ccccc1 | 120.6 |
| dimethylphosphino | CP(C)CO[SiH2]Oc1ccccc1 | CP(C)C[O] + [SiH2]Oc1ccccc1 | 114.2 |
| hydroxy | OCO[SiH2]Oc1ccccc1 | [O]CO + [SiH2]Oc1ccccc1 | 119.2 |

| substituent | molecule | product | bond dissociation enthalpy (kcal/mol) |
| --- | --- | --- | --- |
| 4-pyridyl | C=CC(F)OC(=O)Cc1ccncc1 | [CH]=C + O=C(Cc1ccncc1)O[CH]F | 104.4 |
| propynyl | C=CC(F)OC(=O)CC#CC | [CH]=C + CC#CCC(=O)O[CH]F | 104.1 |
| fluoro | C=CC(F)OC(=O)CF | [CH]=C + O=C(CF)O[CH]F | 104.5 |
| difluoromethyl | C=CC(F)OC(=O)CC(F)F | [CH]=C + O=C(CC(F)F)O[CH]F | 104.6 |
| aminomethyl | C=CC(F)OC(=O)CCN | [CH]=C + NCCC(=O)O[CH]F | 103.6 |

| substituent | molecule | product | bond dissociation enthalpy (kcal/mol) |
| --- | --- | --- | --- |
| tert-butyl | COCCCCC(C)(C)C | [CH2]CCOC + [CH2]C(C)(C)C | 88.9 |
| amino | COCCCCN | [CH2]CCOC + [CH2]N | 82.0 |
| formyl | COCCCCC=O | [CH2]CCOC + [CH2]C=O | 83.9 |
| nitro | COCCCC[N+](=O)[O-] | [CH2]CCOC + [CH2][N+](=O)[O-] | 91.8 |
| methoxycarbonyl | COCCCCC(=O)OC | [CH2]CCOC + [CH2]C(=O)OC | 85.9 |